Bond strengths, computed (gas phase, 298.15 K, ±0.6 kcal/mol)

CC(=O)c1ccc2c(S)c[nH]c2c1:

| bond | radicals formed | bond dissociation enthalpy (kcal/mol) |
| --- | --- | --- |
| C-C | [CH3] + O=[C]c1ccc2c(S)c[nH]c2c1 | 84.9 |
| C-C | C[C]=O + Sc1c[nH]c2c[c]ccc12 | 99.3 |
| C-S | CC(=O)c1ccc2[c]c[nH]c2c1 + [SH] | 95.4 |
| C-H | [CH2]C(=O)c1ccc2c(S)c[nH]c2c1 + [H] | 96.7 |
| C-H | CC(=O)c1[c]cc2c(S)c[nH]c2c1 + [H] | 112.2 |
| C-H | CC(=O)c1c[c]c2c(S)c[nH]c2c1 + [H] | 114.2 |
| S-H | CC(=O)c1ccc2c([S])c[nH]c2c1 + [H] | 75.1 |
| C-H | CC(=O)c1ccc2c(S)[c][nH]c2c1 + [H] | 119.9 |
| N-H | CC(=O)c1ccc2c(c1)[N]C=C2S + [H] | 87.7 |
| C-H | CC(=O)c1[c]c2[nH]cc(S)c2cc1 + [H] | 113.2 |

CC(=O)c1ccc2c([N+](=O)[O-])c[nH]c2c1:

| bond | radicals formed | bond dissociation enthalpy (kcal/mol) |
| --- | --- | --- |
| C-C | [CH3] + O=[C]c1ccc2c([N+](=O)[O-])c[nH]c2c1 | 85.5 |
| C-C | C[C]=O + O=[N+]([O-])c1c[nH]c2c[c]ccc12 | 99.0 |
| C-H | [CH2]C(=O)c1ccc2c([N+](=O)[O-])c[nH]c2c1 + [H] | 96.7 |
| C-H | CC(=O)c1[c]cc2c([N+](=O)[O-])c[nH]c2c1 + [H] | 112.4 |
| C-H | CC(=O)c1c[c]c2c([N+](=O)[O-])c[nH]c2c1 + [H] | 115.3 |
| C-H | CC(=O)c1ccc2c([N+](=O)[O-])[c][nH]c2c1 + [H] | 122.0 |
| N-H | CC(=O)c1ccc2c(c1)[N]C=C2[N+](=O)[O-] + [H] | 96.7 |
| C-H | CC(=O)c1[c]c2[nH]cc([N+](=O)[O-])c2cc1 + [H] | 114.0 |
| C-N | CC(=O)c1ccc2[c]c[nH]c2c1 + O=[N+][O-] | 80.6 |

CC(=O)c1ccc2cc[nH]c2c1:

| bond | radicals formed | bond dissociation enthalpy (kcal/mol) |
| --- | --- | --- |
| C-C | [CH3] + O=[C]c1ccc2cc[nH]c2c1 | 84.5 |
| C-C | C[C]=O + [c]1ccc2cc[nH]c2c1 | 99.5 |
| C-H | [CH2]C(=O)c1ccc2cc[nH]c2c1 + [H] | 96.7 |
| C-H | CC(=O)c1[c]cc2cc[nH]c2c1 + [H] | 112.2 |
| C-H | CC(=O)c1c[c]c2cc[nH]c2c1 + [H] | 113.2 |
| C-H | CC(=O)c1ccc2[c]c[nH]c2c1 + [H] | 120.1 |
| C-H | CC(=O)c1ccc2c[c][nH]c2c1 + [H] | 119.1 |
| N-H | CC(=O)c1ccc2c(c1)[N]C=C2 + [H] | 93.7 |
| C-H | CC(=O)c1[c]c2[nH]ccc2cc1 + [H] | 113.1 |

CC(C)(C)c1c[nH]c2cc(Br)ccc12:

| bond | radicals formed | bond dissociation enthalpy (kcal/mol) |
| --- | --- | --- |
| C-C | [CH3] + C[C](C)c1c[nH]c2cc(Br)ccc12 | 77.1 |
| C-C | C[C](C)C + Brc1ccc2[c]c[nH]c2c1 | 106.9 |
| C-Br | CC(C)(C)c1c[nH]c2c[c]ccc12 + [Br] | 82.7 |
| C-H | [CH2]C(C)(C)c1c[nH]c2cc(Br)ccc12 + [H] | 101.9 |
| C-H | CC(C)(C)c1[c][nH]c2cc(Br)ccc12 + [H] | 118.8 |
| N-H | CC(C)(C)C1=C[N]c2cc(Br)ccc21 + [H] | 90.5 |
| C-H | CC(C)(C)c1c[nH]c2[c]c(Br)ccc12 + [H] | 114.6 |
| C-H | CC(C)(C)c1c[nH]c2cc(Br)[c]cc12 + [H] | 114.2 |
| C-H | CC(C)(C)c1c[nH]c2cc(Br)c[c]c12 + [H] | 111.9 |